Calculated proton affinities (isolated molecules, 298.15 K, from a machine-learned potential, ±2 kJ/mol)

**COc1nccc(N(C)C)n1**

| ion formed | atom | proton affinity (kJ/mol) |
| --- | --- | --- |
| COc1nc(N(C)C)cc[nH+]1 | N | 997.2 |
| COc1nccc(N(C)C)[nH+]1 | N | 963.9 |
| COc1nccc([NH+](C)C)n1 | N | 904.1 |
| C[OH+]c1nccc(N(C)C)n1 | O | 822.8 |

**COc1nccc(N)n1**

| ion formed | atom | proton affinity (kJ/mol) |
| --- | --- | --- |
| COc1nc(N)cc[nH+]1 | N | 973.2 |
| COc1nccc(N)[nH+]1 | N | 937.3 |
| COc1nccc([NH3+])n1 | N | 842.0 |
| C[OH+]c1nccc(N)n1 | O | 806.3 |